Conformers (computed, gas phase, atoms numbered as in the SMILES, hydrogens last, machine-learned potential, ±0.004 eV)

**c1ccc2c(c1)CC[C@H](CN[C@@H]1CC[C@H]3NCCC[C@H]31)C2**

conformer	shape	energy above the lowest (eV)
1	C8-C9-C10-N11 176°; C9-C10-N11-C12 -173°; C10-N11-C12-C13 -65°	0.000
2	C8-C9-C10-N11 64°; C9-C10-N11-C12 175°; C10-N11-C12-C13 -82°	0.022
3	C8-C9-C10-N11 60°; C9-C10-N11-C12 68°; C10-N11-C12-C13 175°	0.030
4	C8-C9-C10-N11 178°; C9-C10-N11-C12 179°; C10-N11-C12-C13 -179°	0.062
5	C8-C9-C10-N11 -62°; C9-C10-N11-C12 162°; C10-N11-C12-C13 -179°	0.065

**c1ccc2c(c1)CC[C@H](CN[C@@H]1CC[C@H]3NCCC[C@@H]31)C2**

conformer	shape	energy above the lowest (eV)
1	C8-C9-C10-N11 170°; C9-C10-N11-C12 176°; C10-N11-C12-C13 -74°; C14 on C15 equatorial; C12 on C20 equatorial	0.000
2	C8-C9-C10-N11 -174°; C9-C10-N11-C12 -55°; C10-N11-C12-C13 -71°; C14 on C15 equatorial; C12 on C20 equatorial	0.062
3	C8-C9-C10-N11 58°; C9-C10-N11-C12 63°; C10-N11-C12-C13 -155°; C14 on C15 equatorial; C12 on C20 equatorial	0.078
4	C8-C9-C10-N11 66°; C9-C10-N11-C12 65°; C10-N11-C12-C13 -88°; C14 on C15 equatorial; C12 on C20 equatorial	0.100
5	C8-C9-C10-N11 -61°; C9-C10-N11-C12 -108°; C10-N11-C12-C13 -76°; C14 on C15 equatorial; C12 on C20 equatorial	0.165

**c1ccc2c(c1)CC[C@H](NCC1Cc3ccccc3C1)C2**

conformer	shape	energy above the lowest (eV)
1	C8-C9-N10-C11 170°; C9-N10-C11-C12 155°; N10-C11-C12-C13 -175°	0.000
2	C8-C9-N10-C11 76°; C9-N10-C11-C12 174°; N10-C11-C12-C13 59°	0.031
3	C8-C9-N10-C11 65°; C9-N10-C11-C12 171°; N10-C11-C12-C13 -179°	0.035
4	C8-C9-N10-C11 -176°; C9-N10-C11-C12 -67°; N10-C11-C12-C13 -176°	0.068
5	C8-C9-N10-C11 70°; C9-N10-C11-C12 176°; N10-C11-C12-C13 71°	0.069

**c1ccc2c(c1)CC[C@H](SCc1cc[nH]c1)C2**

conformer	shape	energy above the lowest (eV)
1	C8-C9-S10-C11 67°; C9-S10-C11-C12 51°; S10-C11-C12-C13 59°	0.000
2	C8-C9-S10-C11 174°; C9-S10-C11-C12 -53°; S10-C11-C12-C13 -60°	0.002
3	C8-C9-S10-C11 92°; C9-S10-C11-C12 -56°; S10-C11-C12-C13 100°	0.055
4	C8-C9-S10-C11 -47°; C9-S10-C11-C12 -65°; S10-C11-C12-C13 -57°	0.059

**c1ccc2c(c1)CC[C@H]1CC[C@H](CCC[C@H]3Cc4cn[nH]c4C3)[C@H]21**

conformer	shape	energy above the lowest (eV)
1	C11-C12-C13-C14 74°; C12-C13-C14-C15 179°; C13-C14-C15-C16 179°; C14-C15-C16-C17 60°	0.000
2	C11-C12-C13-C14 69°; C12-C13-C14-C15 178°; C13-C14-C15-C16 -56°; C14-C15-C16-C17 -44°	0.017
3	C11-C12-C13-C14 66°; C12-C13-C14-C15 63°; C13-C14-C15-C16 174°; C14-C15-C16-C17 61°	0.024
4	C11-C12-C13-C14 -67°; C12-C13-C14-C15 177°; C13-C14-C15-C16 178°; C14-C15-C16-C17 61°	0.035
5	C11-C12-C13-C14 77°; C12-C13-C14-C15 -176°; C13-C14-C15-C16 -73°; C14-C15-C16-C17 71°	0.048

**c1ccc2c(c1)CC[C@H]1CC[C@@H](CCC[C@H]3Cc4cn[nH]c4C3)[C@H]21**

conformer	shape	energy above the lowest (eV)
1	C11-C12-C13-C14 -71°; C12-C13-C14-C15 178°; C13-C14-C15-C16 -178°; C14-C15-C16-C17 62°	0.000
2	C11-C12-C13-C14 -72°; C12-C13-C14-C15 -180°; C13-C14-C15-C16 -179°; C14-C15-C16-C17 177°	0.001
3	C11-C12-C13-C14 -74°; C12-C13-C14-C15 176°; C13-C14-C15-C16 178°; C14-C15-C16-C17 175°	0.001
4	C11-C12-C13-C14 -72°; C12-C13-C14-C15 -69°; C13-C14-C15-C16 -178°; C14-C15-C16-C17 62°	0.017
5	C11-C12-C13-C14 -73°; C12-C13-C14-C15 177°; C13-C14-C15-C16 179°; C14-C15-C16-C17 -59°	0.025